Calculated bond lengths and angles (gas phase, atoms numbered as in the SMILES, hydrogens last)

CN(C)c1ccccc1C(F)(F)F:

bond: length (Å)
- C1-N2: 1.459
- N2-C3: 1.454
- N2-C4: 1.426
- C4:C5: 1.394
- C5:C6: 1.390
- C6:C7: 1.388
- C7:C8: 1.389
- C8:C9: 1.391
- C9-C10: 1.506
- C10-F11: 1.335
- C10-F12: 1.339
- C10-F13: 1.342
- C9:C4: 1.401

angle: value (degrees)
- C1-N2-C3: 110.9
- C1-N2-C4: 111.9
- C3-N2-C4: 113.9
- N2-C4-C5: 122.1
- N2-C4-C9: 119.4
- C5-C4-C9: 118.5
- C4-C5-C6: 121.0
- C5-C6-C7: 120.1
- C6-C7-C8: 119.6
- C7-C8-C9: 120.4
- C8-C9-C10: 119.3
- C8-C9-C4: 120.4
- C10-C9-C4: 120.2
- C9-C10-F11: 112.1

CN(C)c1ccccc1CO:

bond: length (Å)
- C1-N2: 1.455
- N2-C3: 1.462
- N2-C4: 1.434
- C4:C5: 1.393
- C5:C6: 1.392
- C6:C7: 1.387
- C7:C8: 1.391
- C8:C9: 1.391
- C9-C10: 1.510
- C10-O11: 1.413
- C9:C4: 1.406

angle: value (degrees)
- C1-N2-C3: 110.2
- C1-N2-C4: 115.0
- C3-N2-C4: 112.0
- N2-C4-C5: 121.9
- N2-C4-C9: 118.4
- C5-C4-C9: 119.6
- C4-C5-C6: 120.7
- C5-C6-C7: 119.9
- C6-C7-C8: 119.4
- C7-C8-C9: 121.6
- C8-C9-C10: 119.7
- C8-C9-C4: 118.7
- C10-C9-C4: 121.6
- C9-C10-O11: 113.3

CN(C)c1ccccc1F:

bond: length (Å)
- C1-N2: 1.458
- N2-C3: 1.458
- N2-C4: 1.426
- C4:C5: 1.393
- C5:C6: 1.390
- C6:C7: 1.390
- C7:C8: 1.390
- C8:C9: 1.382
- C9-F10: 1.347
- C9:C4: 1.395

angle: value (degrees)
- C1-N2-C3: 111.7
- C1-N2-C4: 113.1
- C3-N2-C4: 113.1
- N2-C4-C5: 119.4
- N2-C4-C9: 123.7
- C5-C4-C9: 116.9
- C4-C5-C6: 121.4
- C5-C6-C7: 120.0
- C6-C7-C8: 119.9
- C7-C8-C9: 118.8
- C8-C9-F10: 118.2
- C8-C9-C4: 122.9
- F10-C9-C4: 118.9

CN(C)c1ccccc1O:

bond: length (Å)
- C1-N2: 1.463
- N2-C3: 1.454
- N2-C4: 1.430
- C4:C5: 1.390
- C5:C6: 1.392
- C6:C7: 1.390
- C7:C8: 1.391
- C8:C9: 1.387
- C9-O10: 1.356
- C9:C4: 1.401

angle: value (degrees)
- C1-N2-C3: 110.9
- C1-N2-C4: 111.3
- C3-N2-C4: 114.4
- N2-C4-C5: 125.0
- N2-C4-C9: 115.7
- C5-C4-C9: 119.4
- C4-C5-C6: 120.3
- C5-C6-C7: 119.8
- C6-C7-C8: 120.6
- C7-C8-C9: 119.4
- C8-C9-O10: 120.1
- C8-C9-C4: 120.6
- O10-C9-C4: 119.2

CN(C)c1ccccc1S:

bond: length (Å)
- C1-N2: 1.462
- N2-C3: 1.452
- N2-C4: 1.422
- C4:C5: 1.395
- C5:C6: 1.390
- C6:C7: 1.388
- C7:C8: 1.389
- C8:C9: 1.393
- C9-S10: 1.761
- C9:C4: 1.407

angle: value (degrees)
- C1-N2-C3: 110.5
- C1-N2-C4: 111.9
- C3-N2-C4: 115.2
- N2-C4-C5: 122.4
- N2-C4-C9: 119.0
- C5-C4-C9: 118.5
- C4-C5-C6: 121.3
- C5-C6-C7: 119.8
- C6-C7-C8: 119.7
- C7-C8-C9: 120.8
- C8-C9-S10: 118.1
- C8-C9-C4: 119.9
- S10-C9-C4: 122.0

CN(C)c1ccccc1[N+](=O)[O-]:

bond: length (Å)
- C1-N2: 1.452
- N2-C3: 1.445
- N2-C4: 1.372
- C4:C5: 1.410
- C5:C6: 1.384
- C6:C7: 1.393
- C7:C8: 1.383
- C8:C9: 1.390
- C9-N10: 1.462
- N10=O11: 1.225
- N10-O12: 1.224
- C9:C4: 1.411

angle: value (degrees)
- C1-N2-C3: 114.7
- C1-N2-C4: 121.1
- C3-N2-C4: 119.2
- N2-C4-C5: 121.0
- N2-C4-C9: 123.5
- C5-C4-C9: 115.4
- C4-C5-C6: 121.9
- C5-C6-C7: 121.1
- C6-C7-C8: 118.5
- C7-C8-C9: 120.3
- C8-C9-N10: 115.2
- C8-C9-C4: 122.6
- N10-C9-C4: 122.0
- C9-N10-O11: 117.7